# Conformers, calculated (gas phase, atoms numbered as in the SMILES, hydrogens last, from a machine-learned potential, ±0.4 kJ/mol)

## C[C@]1(O)CCC[C@H](/C(=N/c2n[nH]c3c2CNCN3)SCN)C1

{"conformer": "1", "shape": "C1-C2-O3-H26 60°; C6-C7-C8-N9 103°; C8-N9-C10-N11 113°; C7-C8-S19-C20 144°; C8-S19-C20-N21 -53°; C1 on C2 equatorial; O3 on C2 axial; C8 on C7 equatorial; hydrogen bond N21-H···N11 2.24 Å", "relative_energy_kj_per_mol": 0.0}
{"conformer": "2", "shape": "C1-C2-O3-H26 57°; C6-C7-C8-N9 -89°; C8-N9-C10-N11 -116°; C7-C8-S19-C20 -145°; C8-S19-C20-N21 53°; C1 on C2 equatorial; O3 on C2 axial; C8 on C7 equatorial; hydrogen bond N21-H···N11 2.26 Å", "relative_energy_kj_per_mol": 6.6}
{"conformer": "3", "shape": "C1-C2-O3-H26 -61°; C6-C7-C8-N9 -11°; C8-N9-C10-N11 -92°; C7-C8-S19-C20 -101°; C8-S19-C20-N21 175°; C1 on C2 equatorial; O3 on C2 axial; C8 on C7 equatorial", "relative_energy_kj_per_mol": 23.6}
{"conformer": "4", "shape": "C1-C2-O3-H26 -168°; C6-C7-C8-N9 -17°; C8-N9-C10-N11 -108°; C7-C8-S19-C20 -88°; C8-S19-C20-N21 -79°", "relative_energy_kj_per_mol": 40.6}
{"conformer": "5", "shape": "C1-C2-O3-H26 61°; C6-C7-C8-N9 127°; C8-N9-C10-N11 80°; C7-C8-S19-C20 106°; C8-S19-C20-N21 117°; hydrogen bond N21-H···N11 2.18 Å", "relative_energy_kj_per_mol": 43.0}

## C[C@]1(O)CCC[C@@H](/C(=N/c2n[nH]c3c2CNCN3)SCN)C1

{"conformer": "1", "shape": "C1-C2-O3-H26 -58°; C6-C7-C8-N9 -129°; C8-N9-C10-N11 -55°; C7-C8-S19-C20 152°; C8-S19-C20-N21 -153°; C1 on C2 axial; O3 on C2 equatorial; C8 on C7 equatorial", "relative_energy_kj_per_mol": 0.0}
{"conformer": "2", "shape": "C1-C2-O3-H26 64°; C6-C7-C8-N9 119°; C8-N9-C10-N11 -121°; C7-C8-S19-C20 -146°; C8-S19-C20-N21 156°; C1 on C2 axial; O3 on C2 equatorial; C8 on C7 equatorial", "relative_energy_kj_per_mol": 1.2}
{"conformer": "3", "shape": "C1-C2-O3-H26 -179°; C6-C7-C8-N9 -107°; C8-N9-C10-N11 -120°; C7-C8-S19-C20 -146°; C8-S19-C20-N21 155°; C1 on C2 axial; O3 on C2 equatorial; C8 on C7 equatorial", "relative_energy_kj_per_mol": 1.2}
{"conformer": "4", "shape": "C1-C2-O3-H26 -59°; C6-C7-C8-N9 -107°; C8-N9-C10-N11 -115°; C7-C8-S19-C20 -146°; C8-S19-C20-N21 155°; C1 on C2 axial; O3 on C2 equatorial; C8 on C7 equatorial", "relative_energy_kj_per_mol": 2.4}
{"conformer": "5", "shape": "C1-C2-O3-H26 59°; C6-C7-C8-N9 -106°; C8-N9-C10-N11 59°; C7-C8-S19-C20 -155°; C8-S19-C20-N21 157°; C1 on C2 axial; O3 on C2 equatorial; C8 on C7 equatorial", "relative_energy_kj_per_mol": 4.5}

## C[C@]1(O)CCC[C@@H](/C(=N\c2n[nH]c3c2CNCN3)SCN)C1

{"conformer": "1", "shape": "C1-C2-O3-H26 61°; C6-C7-C8-N9 -143°; C8-N9-C10-N11 -35°; C7-C8-S19-C20 178°; C8-S19-C20-N21 -73°; C1 on C2 axial; O3 on C2 equatorial; C8 on C7 equatorial", "relative_energy_kj_per_mol": 0.0}
{"conformer": "2", "shape": "C1-C2-O3-H26 180°; C6-C7-C8-N9 -99°; C8-N9-C10-N11 47°; C7-C8-S19-C20 -173°; C8-S19-C20-N21 175°; C1 on C2 axial; O3 on C2 equatorial; C8 on C7 equatorial", "relative_energy_kj_per_mol": 1.0}
{"conformer": "3", "shape": "C1-C2-O3-H26 55°; C6-C7-C8-N9 85°; C8-N9-C10-N11 -66°; C7-C8-S19-C20 173°; C8-S19-C20-N21 76°; C1 on C2 axial; O3 on C2 equatorial; C8 on C7 equatorial", "relative_energy_kj_per_mol": 6.9}
{"conformer": "4", "shape": "C1-C2-O3-H26 179°; C6-C7-C8-N9 -99°; C8-N9-C10-N11 40°; C7-C8-S19-C20 -176°; C8-S19-C20-N21 -72°", "relative_energy_kj_per_mol": 8.1}
{"conformer": "5", "shape": "C1-C2-O3-H26 62°; C6-C7-C8-N9 43°; C8-N9-C10-N11 68°; C7-C8-S19-C20 -176°; C8-S19-C20-N21 73°; C1 on C2 axial; O3 on C2 equatorial; C8 on C7 equatorial", "relative_energy_kj_per_mol": 8.3}

## CC(=O)N[C@H]1[C@H]2[C@H](NN)[C@H]2O[C@@H]1C#N

{"conformer": "1", "shape": "C1-C2-N4-C5 -172°; C2-N4-C5-C6 174°; C6-C7-N8-N9 87°; C7-N8-N9-H23 91°", "relative_energy_kj_per_mol": 0.0}
{"conformer": "2", "shape": "C1-C2-N4-C5 -175°; C2-N4-C5-C6 174°; C6-C7-N8-N9 -158°; C7-N8-N9-H23 -32°", "relative_energy_kj_per_mol": 0.6}
{"conformer": "3", "shape": "C1-C2-N4-C5 -179°; C2-N4-C5-C6 -61°; C6-C7-N8-N9 88°; C7-N8-N9-H23 28°", "relative_energy_kj_per_mol": 1.4}
{"conformer": "4", "shape": "C1-C2-N4-C5 -175°; C2-N4-C5-C6 174°; C6-C7-N8-N9 90°; C7-N8-N9-H23 -83°", "relative_energy_kj_per_mol": 2.0}
{"conformer": "5", "shape": "C1-C2-N4-C5 -174°; C2-N4-C5-C6 175°; C6-C7-N8-N9 75°; C7-N8-N9-H23 155°", "relative_energy_kj_per_mol": 6.8}